# Calculated conformers (isolated molecules, atoms numbered as in the SMILES, hydrogens last, ±0.1 kcal/mol)

## C=COc1cc(O[C@@H]2C[C@H]3CNCS[C@@H]3C2)nc(C(=O)OC)c1

{"conformer": "1", "shape": "C1-C2-O3-C4 151°; C2-O3-C4-C5 160°; C5-C6-O7-C8 -175°; C6-O7-C8-C9 58°; N17-C18-C19-O20 -175°; C9 on C10 equatorial; C16 on C15 equatorial", "delta_e_kcal_per_mol": 0.00}
{"conformer": "2", "shape": "C1-C2-O3-C4 148°; C2-O3-C4-C5 -19°; C5-C6-O7-C8 179°; C6-O7-C8-C9 -79°; N17-C18-C19-O20 179°", "delta_e_kcal_per_mol": 3.44}
{"conformer": "3", "shape": "C1-C2-O3-C4 14°; C2-O3-C4-C5 -127°; C5-C6-O7-C8 179°; C6-O7-C8-C9 -173°; N17-C18-C19-O20 176°", "delta_e_kcal_per_mol": 4.64}
{"conformer": "4", "shape": "C1-C2-O3-C4 11°; C2-O3-C4-C5 60°; C5-C6-O7-C8 180°; C6-O7-C8-C9 -172°; N17-C18-C19-O20 177°", "delta_e_kcal_per_mol": 4.97}
{"conformer": "5", "shape": "C1-C2-O3-C4 -18°; C2-O3-C4-C5 -47°; C5-C6-O7-C8 -178°; C6-O7-C8-C9 -173°; N17-C18-C19-O20 179°", "delta_e_kcal_per_mol": 5.02}

## C=COc1ccc(C(=O)O[C@@H]2C[C@@H](O)[C@@H]2C)nn1

{"conformer": "1", "shape": "C1-C2-O3-C4 178°; C2-O3-C4-C5 179°; C6-C7-C8-O9 2°; C7-C8-O10-C11 -180°; C8-O10-C11-C12 -174°", "delta_e_kcal_per_mol": 0.00}
{"conformer": "2", "shape": "C1-C2-O3-C4 -177°; C2-O3-C4-C5 -178°; C6-C7-C8-O9 0°; C7-C8-O10-C11 179°; C8-O10-C11-C12 -82°", "delta_e_kcal_per_mol": 0.29}
{"conformer": "3", "shape": "C1-C2-O3-C4 -179°; C2-O3-C4-C5 -180°; C6-C7-C8-O9 4°; C7-C8-O10-C11 -180°; C8-O10-C11-C12 178°", "delta_e_kcal_per_mol": 0.63}
{"conformer": "4", "shape": "C1-C2-O3-C4 -174°; C2-O3-C4-C5 -176°; C6-C7-C8-O9 2°; C7-C8-O10-C11 180°; C8-O10-C11-C12 -74°", "delta_e_kcal_per_mol": 1.29}
{"conformer": "5", "shape": "C1-C2-O3-C4 -177°; C2-O3-C4-C5 -178°; C6-C7-C8-O9 179°; C7-C8-O10-C11 180°; C8-O10-C11-C12 177°", "delta_e_kcal_per_mol": 2.42}